## Computed enthalpies of homolysis of O=C(CO)c1cccc(O)c1 (isolated molecules, 298.15 K, ±0.5 kcal/mol)

bond	radicals formed	enthalpy of homolysis (kcal/mol)
C-H	O=C(CO)c1cc[c]c(O)c1 + [H]	114.1
C-H	O=C(CO)c1[c]c(O)ccc1 + [H]	113.5
C-H	O=C(CO)c1[c]ccc(O)c1 + [H]	113.2
C-H	O=C(CO)c1c[c]cc(O)c1 + [H]	113.2
C-O	O=C(CO)c1c[c]ccc1 + [OH]	112.1
O-H	[O]CC(=O)c1cccc(O)c1 + [H]	109.6
C-C	O=[C]CO + Oc1c[c]ccc1	101.3
C-O	[CH2]C(=O)c1cccc(O)c1 + [OH]	90.3
O-H	[O]c1cccc(C(=O)CO)c1 + [H]	89.5
C-C	O=[C]c1cccc(O)c1 + [CH2]O	83.2
C-H	O=C([CH]O)c1cccc(O)c1 + [H]	80.5